**Computed bonds broken and formed (isolated molecules, 298.15 K, bond dissociation enthalpies in kcal/mol, ±0.7 kcal/mol)**

O=C(O)CC(O)=CC(=O)COc1ccccc1 + ammonia, N -> NC(=O)C=C(O)CC(=O)O + anisole, COc1ccccc1; broken C-C in O=C(O)CC(O)=CC(=O)COc1ccccc1 85.4, N-H in ammonia, N 107.2; formed C-N in NC(=O)C=C(O)CC(=O)O 103.0, C-H in anisole, COc1ccccc1 97.5; ΔH 192.6 - 200.5 = -7.9 kcal/mol

O=CC(O)=CC(=O)Cc1ccc([N+](=O)[O-])cc1 + hydrogen bromide, Br -> O=C(Br)Cc1ccc([N+](=O)[O-])cc1 + C=C(O)C=O; broken C-C in O=CC(O)=CC(=O)Cc1ccc([N+](=O)[O-])cc1 103.2, Br-H in hydrogen bromide, Br 87.2; formed C-Br in O=C(Br)Cc1ccc([N+](=O)[O-])cc1 68.9, C-H in C=C(O)C=O 115.1; ΔH 190.4 - 184.0 = 6.4 kcal/mol

O=CCC(=O)C=C(O)B(O)O + ammonia, N -> formamide, NC=O + CC(=O)C=C(O)B(O)O; broken C-C in O=CCC(=O)C=C(O)B(O)O 75.4, N-H in ammonia, N 107.2; formed C-N in formamide, NC=O 99.4, C-H in CC(=O)C=C(O)B(O)O 95.9; ΔH 182.6 - 195.3 = -12.7 kcal/mol